**Calculated conformers (isolated molecules, atoms numbered as in the SMILES, hydrogens last, from a machine-learned potential, ±0.4 kJ/mol)**

CC(=O)[C@H]1CC[C@@H](CCN(C)C)[C@H](C(=O)Nc2ccnnn2)C1

conformer: shape | energy above the lowest (kJ/mol)
1: C1-C2-C4-C5 87°; C6-C7-C8-C9 -138°; C7-C8-C9-N10 -55°; C8-C9-N10-C11 -79°; C7-C13-C14-O15 -107°; C2 on C4 equatorial; C8 on C7 axial; C14 on C13 axial; hydrogen bond N16-H···N10 2.14 Å | 0.00
2: C1-C2-C4-C5 69°; C6-C7-C8-C9 -65°; C7-C8-C9-N10 -49°; C8-C9-N10-C11 175°; C7-C13-C14-O15 -20° | 19.31
3: C1-C2-C4-C5 -44°; C6-C7-C8-C9 -58°; C7-C8-C9-N10 -50°; C8-C9-N10-C11 -67°; C7-C13-C14-O15 -119°; C2 on C4 equatorial; C8 on C7 axial; C14 on C13 axial | 24.32
4: C1-C2-C4-C5 68°; C6-C7-C8-C9 -81°; C7-C8-C9-N10 66°; C8-C9-N10-C11 72°; C7-C13-C14-O15 -18° | 25.39
5: C1-C2-C4-C5 -88°; C6-C7-C8-C9 -60°; C7-C8-C9-N10 180°; C8-C9-N10-C11 -168°; C7-C13-C14-O15 -121°; C2 on C4 equatorial; C8 on C7 axial; C14 on C13 axial | 29.06

CC(=O)[C@H]1CC[C@](F)(OC(F)(F)F)[C@@H](CCO)C1

1: C1-C2-C4-C5 176°; C6-C7-O9-C10 44°; C7-O9-C10-F11 165°; C7-C14-C15-C16 178°; C14-C15-C16-O17 53°; C2 on C4 equatorial; F8 on C7 axial; O9 on C7 equatorial; C15 on C14 equatorial | 0.00
2: C1-C2-C4-C5 180°; C6-C7-O9-C10 44°; C7-O9-C10-F11 164°; C7-C14-C15-C16 -142°; C14-C15-C16-O17 -58°; C2 on C4 equatorial; F8 on C7 axial; O9 on C7 equatorial; C15 on C14 equatorial | 1.64
3: C1-C2-C4-C5 86°; C6-C7-O9-C10 44°; C7-O9-C10-F11 165°; C7-C14-C15-C16 -95°; C14-C15-C16-O17 -60°; C2 on C4 equatorial; F8 on C7 axial; O9 on C7 equatorial; C15 on C14 equatorial | 3.33
4: C1-C2-C4-C5 89°; C6-C7-O9-C10 45°; C7-O9-C10-F11 44°; C7-C14-C15-C16 -140°; C14-C15-C16-O17 -58°; C2 on C4 equatorial; F8 on C7 axial; O9 on C7 equatorial; C15 on C14 equatorial | 4.38
5: C1-C2-C4-C5 -42°; C6-C7-O9-C10 86°; C7-O9-C10-F11 -46°; C7-C14-C15-C16 -179°; C14-C15-C16-O17 54°; C2 on C4 equatorial; F8 on C7 axial; O9 on C7 equatorial; C15 on C14 equatorial | 6.58

CC(=O)[C@H]1CC[C@@](F)(OC(F)(F)F)[C@@H](CCO)C1

1: C1-C2-C4-C5 58°; C6-C7-O9-C10 -49°; C7-O9-C10-F11 -162°; C7-C14-C15-C16 -172°; C14-C15-C16-O17 55°; C2 on C4 equatorial; F8 on C7 equatorial; O9 on C7 axial; C15 on C14 equatorial | 0.00
2: C1-C2-C4-C5 159°; C6-C7-O9-C10 -47°; C7-O9-C10-F11 79°; C7-C14-C15-C16 -56°; C14-C15-C16-O17 -53°; C2 on C4 equatorial; F8 on C7 equatorial; O9 on C7 axial; C15 on C14 equatorial | 0.43
3: C1-C2-C4-C5 153°; C6-C7-O9-C10 -83°; C7-O9-C10-F11 165°; C7-C14-C15-C16 -166°; C14-C15-C16-O17 56°; C2 on C4 equatorial; F8 on C7 equatorial; O9 on C7 axial; C15 on C14 equatorial | 2.64
4: C1-C2-C4-C5 114°; C6-C7-O9-C10 -85°; C7-O9-C10-F11 -77°; C7-C14-C15-C16 -176°; C14-C15-C16-O17 53°; C2 on C4 equatorial; F8 on C7 equatorial; O9 on C7 axial; C15 on C14 equatorial | 4.13
5: C1-C2-C4-C5 -84°; C6-C7-O9-C10 -49°; C7-O9-C10-F11 -41°; C7-C14-C15-C16 -164°; C14-C15-C16-O17 -72°; C2 on C4 equatorial; F8 on C7 equatorial; O9 on C7 axial; C15 on C14 equatorial | 7.56

CC(=O)[C@H]1CC[C@H](N)[C@H]1NC(=O)c1onnc1[C@@H](Cl)[N+](=O)[O-]

1: C1-C2-C4-C5 78°; C6-C7-N8-H32 175°; C7-C9-N10-C11 -108°; C9-N10-C11-O12 -1°; N10-C11-C13-O14 -4°; hydrogen bond N10-H···O3 2.09 Å | 0.00
2: C1-C2-C4-C5 118°; C6-C7-N8-H32 172°; C7-C9-N10-C11 -69°; C9-N10-C11-O12 3°; N10-C11-C13-O14 -5°; hydrogen bond N10-H···O3 1.96 Å | 0.48
3: C1-C2-C4-C5 80°; C6-C7-N8-H32 -176°; C7-C9-N10-C11 -127°; C9-N10-C11-O12 3°; N10-C11-C13-O14 -2°; hydrogen bond N10-H···O3 2.13 Å | 2.73
4: C1-C2-C4-C5 82°; C6-C7-N8-H32 -176°; C7-C9-N10-C11 -136°; C9-N10-C11-O12 5°; N10-C11-C13-O14 -6°; hydrogen bond N10-H···O3 2.16 Å | 2.75